Tautomeric equilibria, calculated (isolated molecules, 298.15 K, from a machine-learned potential, ±0.5 kcal/mol)

tautomer A	tautomer B	ΔH (A to B) (kcal/mol)	ΔG (A to B) (kcal/mol)
NC(Br)C(=O)OCO	NC(Br)=C(O)OCO	28.2	28.6
NC(Br)C(=O)OCO	N=C(Br)C(O)OCO	22.8	22.5
NC(Br)C(=O)OCS	N=C(Br)C(O)OCS	19.8	19.8
NC(Br)C(=O)OCS	NC(Br)=C(O)OCS	25.7	25.7
NC(C(=O)O)C(=O)OCC(=O)O	N=C(C(=O)O)C(O)OC=C(O)O	44.3	43.7
NC(C(=O)O)C(=O)OCC(=O)O	N=C(C(=O)OC=C(O)O)C(O)O	46.8	45.7
NC(C(=O)O)C(=O)OCC(=O)O	NC(C(=O)OCC(=O)O)=C(O)O	6.9	7.0
NC(C(=O)O)C(=O)OCC(=O)O	NC(C(=O)O)C(=O)OC=C(O)O	22.1	21.8
NC(C(=O)O)C(=O)OCC1CC1	NC(C(=O)OCC1CC1)=C(O)O	5.7	6.4
NC(C(=O)O)C(=O)OCC1CC1	NC(C(=O)O)=C(O)OCC1CC1	8.5	9.0
NC(C(=O)O)C(=O)OCC1CC1	N=C(C(=O)O)C(O)OCC1CC1	21.7	21.7
NC(C(=O)O)C(=O)OCC1CC1	N=C(C(=O)OCC1CC1)C(O)O	21.3	20.7